Acidities, calculated (gas phase, 298.15 K, ±0.5 kcal/mol)

C=CC(N)NC=CCC#N:

ion formed	atom	deprotonation enthalpy (kcal/mol)
C=CC(N)[N-]C=CCC#N	N	353.3
C=CC(N)NC=C[CH-]C#N	C	353.8
C=CC([NH-])NC=CCC#N	N	374.8

CC#CC=C(C(N)=O)C1CC1:

ion formed	atom	deprotonation enthalpy (kcal/mol)
CC#CC=C(C([NH-])=O)C1CC1	N	356.8